Computed conformers (isolated molecules, atoms numbered as in the SMILES, hydrogens last, ±0.1 kcal/mol)

**NC(=O)[C@@]1(Cc2ccncn2)CCC[C@@]2(/C=N\O)CCC[C@H]21**

conformer: shape | energy above the lowest (kcal/mol)
- 1: H23-N1-C2-O3 -15°; N1-C2-C4-C5 59°; C2-C4-C5-C6 66°; C4-C5-C6-C7 -79°; C14-C15-C16-N17 176°; C2 on C4 equatorial; C5 on C4 axial; C16 on C15 axial; C19 on C15 equatorial; C21 on C22 axial | 0.00
- 2: H23-N1-C2-O3 4°; N1-C2-C4-C5 61°; C2-C4-C5-C6 -88°; C4-C5-C6-C7 -145°; C14-C15-C16-N17 62°; C2 on C4 equatorial; C5 on C4 axial; C16 on C15 axial; C19 on C15 equatorial; C21 on C22 axial; hydrogen bond N1-H···N11 1.91 Å | 1.01
- 3: H23-N1-C2-O3 7°; N1-C2-C4-C5 93°; C2-C4-C5-C6 -54°; C4-C5-C6-C7 103°; C14-C15-C16-N17 56°; C2 on C4 equatorial; C5 on C4 axial; C16 on C15 axial; C19 on C15 equatorial; C21 on C22 axial | 1.12

**NC(=O)[C@@]1(Cl)[C@@H](S)CCC[C@H](Cl)C[C@H]1[N+](=O)[O-]**

- 1: H18-N1-C2-O3 -8°; N1-C2-C4-Cl5 4°; C4-C6-S7-H21 -60°; C13-C14-N15-O16 67° | 0.00
- 2: H18-N1-C2-O3 -173°; N1-C2-C4-Cl5 18°; C4-C6-S7-H21 84°; C13-C14-N15-O16 68° | 0.51
- 3: H18-N1-C2-O3 -170°; N1-C2-C4-Cl5 8°; C4-C6-S7-H21 -62°; C13-C14-N15-O16 -107° | 1.25
- 4: H18-N1-C2-O3 -13°; N1-C2-C4-Cl5 -33°; C4-C6-S7-H21 -60°; C13-C14-N15-O16 148° | 2.10

**NC(=O)[C@@]1(Cl)CCC[C@@H](NS(=O)(=O)c2ncccn2)C[C@@H]1CO**

- 1: H24-N1-C2-O3 9°; N1-C2-C4-Cl5 89°; C8-C9-N10-S11 -157°; C9-N10-S11-O12 25°; N10-S11-C14-N15 133°; hydrogen bond N1-H···O23 1.87 Å | 0.00
- 2: H24-N1-C2-O3 -177°; N1-C2-C4-Cl5 -17°; C8-C9-N10-S11 -100°; C9-N10-S11-O12 19°; N10-S11-C14-N15 42° | 0.93
- 3: H24-N1-C2-O3 -10°; N1-C2-C4-Cl5 -20°; C8-C9-N10-S11 -96°; C9-N10-S11-O12 49°; N10-S11-C14-N15 159°; hydrogen bond O23-H···O3 2.27 Å | 1.16
- 4: H24-N1-C2-O3 -9°; N1-C2-C4-Cl5 -22°; C8-C9-N10-S11 -120°; C9-N10-S11-O12 50°; N10-S11-C14-N15 -95°; hydrogen bond O23-H···O3 2.27 Å | 2.20
- 5: H24-N1-C2-O3 3°; N1-C2-C4-Cl5 163°; C8-C9-N10-S11 -169°; C9-N10-S11-O12 -7°; N10-S11-C14-N15 -15° | 3.21

**NC(=O)[C@@]1(Cl)CCC[C@H](NS(=O)(=O)c2ncccn2)C[C@@H]1CO**

- 1: H24-N1-C2-O3 -2°; N1-C2-C4-Cl5 -9°; C8-C9-N10-S11 149°; C9-N10-S11-O12 -179°; N10-S11-C14-N15 -20° | 0.00
- 2: H24-N1-C2-O3 -12°; N1-C2-C4-Cl5 -14°; C8-C9-N10-S11 144°; C9-N10-S11-O12 49°; N10-S11-C14-N15 -29° | 0.53
- 3: H24-N1-C2-O3 9°; N1-C2-C4-Cl5 88°; C8-C9-N10-S11 144°; C9-N10-S11-O12 48°; N10-S11-C14-N15 -26°; hydrogen bond N1-H···O23 1.87 Å | 1.31
- 4: H24-N1-C2-O3 -9°; N1-C2-C4-Cl5 -25°; C8-C9-N10-S11 149°; C9-N10-S11-O12 46°; N10-S11-C14-N15 155° | 3.05
- 5: H24-N1-C2-O3 2°; N1-C2-C4-Cl5 0°; C8-C9-N10-S11 90°; C9-N10-S11-O12 178°; N10-S11-C14-N15 -159° | 4.19

**NC(=O)[C@@]1(Cl)CCC[C@@]2(CCO)NCC[C@@H]2C1**

- 1: H18-N1-C2-O3 -2°; N1-C2-C4-Cl5 -11°; C8-C9-C10-C11 62°; C9-C10-C11-O12 66°; C10-C11-O12-H30 -44°; hydrogen bond O12-H···N13 1.92 Å | 0.00
- 2: H18-N1-C2-O3 -2°; N1-C2-C4-Cl5 -8°; C8-C9-C10-C11 58°; C9-C10-C11-O12 -86°; C10-C11-O12-H30 178° | 4.17
- 3: H18-N1-C2-O3 -2°; N1-C2-C4-Cl5 -8°; C8-C9-C10-C11 71°; C9-C10-C11-O12 180°; C10-C11-O12-H30 62° | 4.55
- 4: H18-N1-C2-O3 -12°; N1-C2-C4-Cl5 -57°; C8-C9-C10-C11 66°; C9-C10-C11-O12 71°; C10-C11-O12-H30 64°; hydrogen bond N13-H···O12 2.25 Å | 6.85

**NC(=O)[C@@]1(Cl)CCC[C@@]2(CCO)NCC[C@H]2C1**

- 1: H18-N1-C2-O3 -5°; N1-C2-C4-Cl5 -20°; C8-C9-C10-C11 60°; C9-C10-C11-O12 67°; C10-C11-O12-H30 -43°; hydrogen bond O12-H···N13 1.92 Å | 0.00
- 2: H18-N1-C2-O3 179°; N1-C2-C4-Cl5 1°; C8-C9-C10-C11 171°; C9-C10-C11-O12 -69°; C10-C11-O12-H30 42°; hydrogen bond O12-H···N13 1.92 Å | 0.71
- 3: H18-N1-C2-O3 0°; N1-C2-C4-Cl5 0°; C8-C9-C10-C11 159°; C9-C10-C11-O12 -72°; C10-C11-O12-H30 38°; hydrogen bond O12-H···N13 1.95 Å | 1.48
- 4: H18-N1-C2-O3 179°; N1-C2-C4-Cl5 1°; C8-C9-C10-C11 51°; C9-C10-C11-O12 169°; C10-C11-O12-H30 60° | 3.92
- 5: H18-N1-C2-O3 8°; N1-C2-C4-Cl5 40°; C8-C9-C10-C11 -175°; C9-C10-C11-O12 -59°; C10-C11-O12-H30 28°; hydrogen bond O12-H···N13 1.91 Å | 4.79